# Enthalpies of isomers, calculated (gas phase, 298.15 K, from a machine-learned potential, ±0.9 kJ/mol)

## C10H18O2

isomer	relative enthalpy (kJ/mol)
CO[C@H]1C[C@@H](C2CC2)CC[C@H]1O	3
CO[C@H]1C[C@@H](C2CC2)CC[C@@H]1O	0
CO[C@H]1C[C@H](C2CC2)CC[C@@H]1O	6
CO[C@H]1C[C@H](C2CC2)CC[C@H]1O	2

## C7H8N2O2

isomer	relative enthalpy (kJ/mol)
N#CC[C@H]1C[C@H]1/C=C\[N+](=O)[O-]	15
N#CC[C@H]1C[C@@H]1/C=C\[N+](=O)[O-]	10
N#CC[C@H]1C[C@@H]1/C=C/[N+](=O)[O-]	0
N#CC[C@H]1C[C@H]1/C=C/[N+](=O)[O-]	8

## C10H12

isomer	relative enthalpy (kJ/mol)
C#C/C=C/C=C/C1CCC1	1
C#C/C=C\C=C/C1CCC1	6
C#C/C=C\C=C\C1CCC1	0
C#C/C=C/C=C\C1CCC1	6

## C10H9F3N2O

isomer	relative enthalpy (kJ/mol)
Nc1ccc(CC(=O)/N=C\C(F)(F)F)cc1	10
Nc1ccc(CC(=O)/N=C/C(F)(F)F)cc1	0

## C15H28FNO

isomer	relative enthalpy (kJ/mol)
CCC(C)(C)[C@H]1CC[C@H](F)[C@](CN)(C(C)=O)CC1	8
CCC(C)(C)[C@H]1CC[C@@H](F)[C@](CN)(C(C)=O)CC1	0
CCC(C)(C)[C@H]1CC[C@@H](F)[C@@](CN)(C(C)=O)CC1	6
CCC(C)(C)[C@H]1CC[C@H](F)[C@@](CN)(C(C)=O)CC1	0

## C4H10N2O

isomer	relative enthalpy (kJ/mol)
CC(=O)N(C)CN	0
NCCC(=O)CN	38
CN(C)C(=O)CN	20

## C4H11BO5S

isomer	relative enthalpy (kJ/mol)
C[S@](=O)[C@H](O)[C@@H](O)CB(O)O	7
C[S@](=O)[C@H](O)[C@H](O)CB(O)O	22
C[S@](=O)[C@@H](O)[C@@H](O)CB(O)O	0
C[S@](=O)[C@@H](O)[C@H](O)CB(O)O	1

## C9H14O3

isomer	relative enthalpy (kJ/mol)
C=C(C)COC(=O)/C=C/CCO	0
C=C(C)COC(=O)/C=C\CCO	0